Calculated enthalpies of isomers (isolated molecules, 298.15 K)

C11H16N5P (±0.7 kcal/mol)

isomer: enthalpy above the lowest of these (kcal/mol)
- CP(C)c1nccnc1CCCc1c[nH]nn1: 6.7
- CP(C)n1nnc(CCNc2ccccc2)n1: 0.0

C13H17N3OS (±0.3 kcal/mol)

- C#CN(O)[C@@H]1CCC[C@@H](CSc2cccnc2)N1: 0.3
- C#CN(O)[C@@H]1CCC[C@H](CSc2cccnc2)N1: 0.0

C14H16O2 (±0.3 kcal/mol)

- C=C(C)C(=C)CO/C=C/Oc1ccccc1: 0.3
- C=C(C)C(=C)CO/C=C\Oc1ccccc1: 0.0